Enthalpies of isomers, computed (gas phase, 298.15 K)

**C6H6F3NO (±2 kJ/mol)**

isomer: ΔH relative to the lowest isomer listed (kJ/mol)
- CCc1nc(C(F)(F)F)co1: 0.0
- Cc1ccc(OC(F)(F)F)[nH]1: 2.0
- OCc1ccc(C(F)(F)F)[nH]1: 5.9
- C=C/C=C(/C(N)=O)C(F)(F)F: 24.5
- CCc1coc(C(F)(F)F)n1: 26.2
- COc1ccc(C(F)(F)F)[nH]1: 43.9
- NCc1ccc(C(F)(F)F)o1: 48.0
- NCc1cocc1C(F)(F)F: 51.2
- C=C/C=C(\N)C(=O)C(F)(F)F: 83.2
- N#CC1(OC(F)(F)F)CCC1: 87.8
- CCc1cc(C(F)(F)F)no1: 110.9
- CCc1cc(C(F)(F)F)on1: 117.6

**C11H17NO3 (±3 kJ/mol)**

- CO[C@](O)(CCCO)c1ccc(N)cc1: 0.0
- COc1ccc(C(O)(O)CN(C)C)cc1: 49.0
- COC[C@](O)(Cc1ccc(N)cc1)OC: 49.6
- COc1ccc(C[C@](O)(CN)OC)cc1: 50.6

**C15H19N5O2S (±4 kJ/mol)**

- N#Cc1c(N)cc(SCNC(=O)[C@H]2CCCCN2)cc1C(N)=O: 0.0
- O=S(=O)(Nc1nncc2ccccc12)[C@]12CCC[C@H]1CNCN2: 224.9
- C[C@]1(C=O)SCC[C@@H]1OCc1ccccc1NCn1cnnn1: 306.9
- NC(=O)[C@]1(CO/N=C\Cc2cc[nH]c2)CCCCc2snnc21: 326.8
- O=C(O[C@@H]1CCC[C@@H](/C=C/c2cnn[nH]2)CCC1)c1nncs1: 338.3

**C8H12O3 (±0.9 kJ/mol)**

- CC(=O)C[C@H]1CC[C@@H]1C(=O)O: 0.0
- CC(=O)C[C@H]1CC[C@H]1C(=O)O: 4.8

**C9H19NO2 (±0.9 kJ/mol)**

- CN(C)[C@H](O)[C@@H](O)CC1CCC1: 0.0
- CN(C)[C@H](O)[C@H](O)CC1CCC1: 0.7

**C5H8N2O3 (±0.8 kJ/mol)**

- CC(=O)CC(=O)O/N=C\N: 0.0
- CC(=O)CC(=O)O/N=C/N: 20.7

**C10H14OS (±0.9 kJ/mol)**

- C=C/C=C(/C(=O)SC)C1CCC1: 0.0
- C=C/C=C(\C(=O)SC)C1CCC1: 1.5

**C9H15F3OSi (±1 kJ/mol)**

- C=CO[C@H](/C=C/[Si](C)(C)C)C(F)(F)F: 0.0
- C=CO[C@H](/C=C\[Si](C)(C)C)C(F)(F)F: 7.1